# Calculated conformers (isolated molecules, atoms numbered as in the SMILES, hydrogens last, from a machine-learned potential, ±0.004 eV)

## C/N=C(/COC)OC

conformer	shape	ΔE (eV)
1	N2-C3-C4-O5 115°; C3-C4-O5-C6 -68°; N2-C3-O7-C8 169°	0.000
2	N2-C3-C4-O5 -119°; C3-C4-O5-C6 178°; N2-C3-O7-C8 -178°	0.059
3	N2-C3-C4-O5 -2°; C3-C4-O5-C6 76°; N2-C3-O7-C8 178°	0.144
4	N2-C3-C4-O5 -1°; C3-C4-O5-C6 180°; N2-C3-O7-C8 -180°	0.235
5	N2-C3-C4-O5 51°; C3-C4-O5-C6 64°; N2-C3-O7-C8 -179°	0.253

## COc1ccc([C@H]2C(=O)NC(=O)[C@H]2N)cc1

conformer	shape	ΔE (eV)
1	C1-O2-C3-C4 0°; C5-C6-C7-C8 -34°; C11-C13-N14-H25 -53°	0.000
2	C1-O2-C3-C4 180°; C5-C6-C7-C8 -38°; C11-C13-N14-H25 65°	0.000
3	C1-O2-C3-C4 1°; C5-C6-C7-C8 -37°; C11-C13-N14-H25 -66°	0.017
4	C1-O2-C3-C4 0°; C5-C6-C7-C8 142°; C11-C13-N14-H25 -65°	0.021

## CC#C[C@H](Cc1ccc(F)cc1)OC(C)=O

conformer	shape	ΔE (eV)
1	C3-C4-C5-C6 68°; C4-C5-C6-C7 -99°; C3-C4-O13-C14 -155°; C4-O13-C14-C15 -179°	0.000
2	C3-C4-C5-C6 68°; C4-C5-C6-C7 80°; C3-C4-O13-C14 -155°; C4-O13-C14-C15 -178°	0.001
3	C3-C4-C5-C6 -178°; C4-C5-C6-C7 97°; C3-C4-O13-C14 -131°; C4-O13-C14-C15 -175°	0.016
4	C3-C4-C5-C6 -65°; C4-C5-C6-C7 -93°; C3-C4-O13-C14 -158°; C4-O13-C14-C15 -180°	0.020
5	C3-C4-C5-C6 62°; C4-C5-C6-C7 -98°; C3-C4-O13-C14 -81°; C4-O13-C14-C15 177°	0.031

## N=C(Cc1ccccc1)OCc1ccncc1

conformer	shape	ΔE (eV)
1	N1-C2-C3-C4 -1°; C2-C3-C4-C5 87°; N1-C2-O10-C11 -1°; C2-O10-C11-C12 -179°; O10-C11-C12-C13 -4°	0.000
2	N1-C2-C3-C4 0°; C2-C3-C4-C5 -86°; N1-C2-O10-C11 -3°; C2-O10-C11-C12 -79°; O10-C11-C12-C13 -66°	0.003
3	N1-C2-C3-C4 109°; C2-C3-C4-C5 130°; N1-C2-O10-C11 -12°; C2-O10-C11-C12 -75°; O10-C11-C12-C13 120°	0.022
4	N1-C2-C3-C4 -1°; C2-C3-C4-C5 -89°; N1-C2-O10-C11 0°; C2-O10-C11-C12 -179°; O10-C11-C12-C13 -90°	0.024

## C=C(CO/C=C/[SiH3])C(N)=O

conformer	shape	ΔE (eV)
1	C1-C2-C3-O4 -120°; C2-C3-O4-C5 179°; C3-O4-C5-C6 0°; C1-C2-C8-N9 170°; C2-C8-N9-H20 -22°	0.000
2	C1-C2-C3-O4 -4°; C2-C3-O4-C5 -179°; C3-O4-C5-C6 0°; C1-C2-C8-N9 21°; C2-C8-N9-H20 20°	0.020
3	C1-C2-C3-O4 128°; C2-C3-O4-C5 -77°; C3-O4-C5-C6 -1°; C1-C2-C8-N9 -175°; C2-C8-N9-H20 174°	0.021
4	C1-C2-C3-O4 -121°; C2-C3-O4-C5 71°; C3-O4-C5-C6 -170°; C1-C2-C8-N9 170°; C2-C8-N9-H20 -21°	0.041
5	C1-C2-C3-O4 -6°; C2-C3-O4-C5 -82°; C3-O4-C5-C6 4°; C1-C2-C8-N9 -28°; C2-C8-N9-H20 -19°	0.041

## C=C(CO/C=C\[SiH3])C(N)=O

conformer	shape	ΔE (eV)
1	C1-C2-C3-O4 -122°; C2-C3-O4-C5 67°; C3-O4-C5-C6 -168°; C1-C2-C8-N9 170°; C2-C8-N9-H20 -173°	0.000
2	C1-C2-C3-O4 -122°; C2-C3-O4-C5 67°; C3-O4-C5-C6 -173°; C1-C2-C8-N9 169°; C2-C8-N9-H20 -19°	0.000
3	C1-C2-C3-O4 -119°; C2-C3-O4-C5 179°; C3-O4-C5-C6 168°; C1-C2-C8-N9 168°; C2-C8-N9-H20 -22°	0.040
4	C1-C2-C3-O4 4°; C2-C3-O4-C5 81°; C3-O4-C5-C6 -166°; C1-C2-C8-N9 27°; C2-C8-N9-H20 19°	0.051
5	C1-C2-C3-O4 -6°; C2-C3-O4-C5 -82°; C3-O4-C5-C6 166°; C1-C2-C8-N9 21°; C2-C8-N9-H20 174°	0.060